# Bond strengths of CCc1ccc(S)cn1, computed (gas phase, 298.15 K, ±2 kJ/mol)

bond: radicals formed | bond dissociation enthalpy (kJ/mol)
C-C: methyl radical, [CH3] + [CH2]c1ccc(S)cn1 | 326.2
C-C: ethyl radical, [CH2]C + Sc1cc[c]nc1 | 416.9
C-S: CCc1cc[c]cn1 + sulfanyl radical, [SH] | 368.4
C-H: [CH2]Cc1ccc(S)cn1 + hydrogen atom, [H] | 426.4
C-H: C[CH]c1ccc(S)cn1 + hydrogen atom, [H] | 362.8
C-H: CCc1[c]cc(S)cn1 + hydrogen atom, [H] | 471.4
C-H: CCc1c[c]c(S)cn1 + hydrogen atom, [H] | 469.9
S-H: CCc1ccc([S])cn1 + hydrogen atom, [H] | 333.8
C-H: CCc1ccc(S)[c]n1 + hydrogen atom, [H] | 446.0